Reaction thermochemistry (computed, gas phase, 298.15 K, machine-learned potential, ±3 kJ/mol):

| reaction | reaction enthalpy (kJ/mol) |
| --- | --- |
| C=CC1CC(C2CC2)C(=O)O1 + ClCl = C=CC1CC(C2(Cl)CC2)C(=O)O1 + Cl | -125 |
| C=CC1CC(C2CC2)C(=O)O1 + [H][H] = C=CC1CC(C(C)C)C(=O)O1 | -160 |
| C=CC1CC(C2CC2)OC1=O + Cl = O=C1OC(C2CC2)CC1CCCl | -66 |
| C=CC1CC(C2CC2)OC1=O + ClCl = C=CC1CC(Cl)(C2CC2)OC1=O + Cl | -138 |
| C=CC1CC(C=O)C(=O)O1 + Cl = O=CC1CC(CCCl)OC1=O | -67 |
| C=CC1CC(C=O)C(=O)O1 + CN = C=CC1CC(C=NC)C(=O)O1 + O | -26 |